One bond to hydrogen stretched or pressed: computed positions (Å) and forces (eV/Å, ±0.009); atoms in the order of the SMILES, hydrogens last

molecule                        bond     relaxed length (Å)  length (Å)  force on H, away from its neighbour (eV/Å)  energy above the relaxed shape (eV)
C[S@@](=O)[C@@](O)(C#N)CC1CCC1  C12–H24  1.09                1.20        -2.62                                       0.16
CS/C=C(/O)CC(C)(C)C             C1–H12   1.09                1.20        -2.68                                       0.16

# C[S@@](=O)[C@@](O)(C#N)CC1CCC1

{"atoms": ["C", "S", "O", "C", "O", "C", "N", "C", "C", "C", "C", "C", "H", "H", "H", "H", "H", "H", "H", "H", "H", "H", "H", "H", "H"],
 "positions": [[3.78, -0.63, 0.78], [2.19, -0.78, 1.59], [2.05, 0.45, 2.43], [1.11, -0.27, 0.13], [1.33, 1.1, -0.03], [1.53, -0.99, -1.07], [1.87, -1.63, -1.98], [-0.33, -0.61, 0.51], [-1.34, -0.16, -0.53], [-1.67, 1.34, -0.68], [-3.14, 0.93, -0.93], [-2.83, -0.41, -0.23], [4.52, -0.68, 1.57], [3.83, 0.33, 0.27], [3.92, -1.46, 0.08], [1.47, 1.43, 0.88], [-0.4, -1.69, 0.66], [-0.53, -0.13, 1.47], [-1.09, -0.58, -1.5], [-1.15, 1.91, -1.44], [-1.57, 1.85, 0.28], [-3.33, 0.79, -1.99], [-3.92, 1.56, -0.5], [-3.33, -1.41, -0.66], [-3.03, -0.34, 0.84]],
 "forces": [[0.01, 0.01, -0.01], [0.0, 0.0, 0.02], [-0.01, -0.01, -0.01], [-0.02, -0.02, -0.01], [-0.01, 0.01, 0.0], [0.02, -0.02, -0.04], [-0.01, 0.02, 0.04], [0.01, 0.02, 0.0], [0.0, -0.08, -0.02], [-0.04, -0.03, 0.04], [-0.04, -0.04, -0.05], [-0.96, -1.94, -0.93], [-0.01, 0.0, -0.01], [0.0, -0.01, 0.01], [0.0, 0.0, 0.01], [0.0, 0.01, 0.0], [0.0, -0.01, 0.0], [0.0, 0.0, 0.0], [0.0, 0.01, 0.0], [0.0, 0.0, -0.01], [0.01, 0.0, 0.0], [0.01, 0.01, 0.01], [0.0, -0.01, 0.01], [1.08, 2.18, 0.98], [-0.04, -0.09, -0.02]]}

# CS/C=C(/O)CC(C)(C)C

{"atoms": ["C", "S", "C", "C", "O", "C", "C", "C", "C", "C", "H", "H", "H", "H", "H", "H", "H", "H", "H", "H", "H", "H", "H", "H", "H", "H"],
 "positions": [[0.03, 2.32, 3.35], [0.85, 1.68, 1.88], [0.44, -0.02, 2.03], [-0.25, -0.71, 1.11], [-0.48, -2.05, 1.25], [-0.86, -0.17, -0.14], [-0.06, -0.39, -1.44], [-0.87, 0.26, -2.57], [0.11, -1.87, -1.74], [1.3, 0.29, -1.35], [0.4, 1.83, 4.24], [0.29, 3.49, 3.41], [-1.05, 2.2, 3.28], [0.83, -0.53, 2.9], [-0.05, -2.35, 2.06], [-1.01, 0.9, 0.0], [-1.84, -0.64, -0.25], [-1.01, 1.32, -2.39], [-1.85, -0.2, -2.66], [-0.35, 0.14, -3.52], [-0.85, -2.38, -1.78], [0.61, -2.0, -2.71], [0.72, -2.36, -0.98], [1.9, -0.14, -0.55], [1.2, 1.35, -1.16], [1.85, 0.16, -2.28]],
 "forces": [[0.57, 2.36, 0.11], [0.02, 0.07, -0.01], [0.01, 0.01, 0.06], [-0.02, -0.01, -0.03], [0.01, 0.01, 0.01], [0.0, -0.03, -0.01], [-0.02, 0.02, 0.0], [-0.01, 0.01, 0.01], [0.02, 0.0, 0.02], [0.02, 0.02, -0.02], [0.03, 0.09, 0.01], [-0.6, -2.61, -0.13], [-0.01, 0.09, 0.0], [-0.01, 0.0, -0.01], [-0.01, 0.0, 0.0], [0.0, 0.01, 0.0], [0.0, 0.0, 0.0], [0.0, -0.01, -0.01], [0.01, 0.0, 0.0], [0.0, 0.0, 0.0], [-0.01, -0.01, 0.0], [0.0, 0.0, 0.0], [-0.01, 0.0, -0.01], [0.01, 0.0, 0.0], [0.0, -0.01, 0.0], [-0.01, 0.0, 0.01]]}